# Heats of reaction (calculated, gas phase, 298.15 K, machine-learned potential, ±3 kJ/mol)

reaction	type	heat of reaction (kJ/mol)	Gibbs energy of reaction (kJ/mol)	log10 K
CS(=O)(=O)c1cscc1C#N + ClCl ⇌ CS(=O)(=O)c1csc(Cl)c1C#N + Cl	chlorination of the aromatic ring	-99	-98	17.1
CS(=O)(=O)c1cscc1C#N + ClCl ⇌ CS(=O)(=O)c1c(C#N)csc1Cl + Cl	chlorination of the aromatic ring	-83	-81	14.2
CS(=O)(=O)c1cscc1C#N + O[N+](=O)[O-] ⇌ CS(=O)(=O)c1c(C#N)csc1[N+](=O)[O-] + O	nitration of the aromatic ring with nitric acid	-63	-56	9.8
CS(=O)(=O)c1cscc1C#N + C ⇌ C#N + Cc1cscc1S(C)(=O)=O	exchange of groups with methane	20	18	-3.1
CS(=O)(=O)c1cscc1C(=O)O + CN ⇌ CNC(=O)c1cscc1S(C)(=O)=O + O	condensation of the acid with methylamine	-44	-39	6.8
CS(=O)(=O)c1cscc1C(=O)O + O[N+](=O)[O-] ⇌ CS(=O)(=O)c1csc([N+](=O)[O-])c1C(=O)O + O	nitration of the aromatic ring with nitric acid	-84	-78	13.7
CS(=O)(=O)c1cscc1C(=O)O + ClCl ⇌ O=C(O)c1cscc1S(=O)(=O)CCl + Cl	chlorination of a saturated carbon	-99	-96	16.8
CS(=O)(=O)c1cscc1C(=O)O + ClCl ⇌ CS(=O)(=O)c1csc(Cl)c1C(=O)O + Cl	chlorination of the aromatic ring	-94	-92	16.2
CS(=O)(=O)c1cscc1C(F)(F)F + O[N+](=O)[O-] ⇌ CS(=O)(=O)c1csc([N+](=O)[O-])c1C(F)(F)F + O	nitration of the aromatic ring with nitric acid	-65	-57	10.0
CS(=O)(=O)c1cscc1C(F)(F)F + ClCl ⇌ O=S(=O)(CCl)c1cscc1C(F)(F)F + Cl	chlorination of a saturated carbon	-97	-94	16.4
CS(=O)(=O)c1cscc1C(F)(F)F + ClCl ⇌ CS(=O)(=O)c1csc(Cl)c1C(F)(F)F + Cl	chlorination of the aromatic ring	-88	-85	15.0
CS(=O)(=O)c1cscc1C(F)(F)F + O[N+](=O)[O-] ⇌ CS(=O)(=O)c1c(C(F)(F)F)csc1[N+](=O)[O-] + O	nitration of the aromatic ring with nitric acid	-65	-58	10.1